**Conformers of CN(C)[SiH2]OCP(C)C, calculated (gas phase, atoms numbered as in the SMILES, hydrogens last, from a machine-learned potential, ±0.4 kJ/mol)**

conformer: shape | ΔE (kJ/mol)
1: C1-N2-Si4-O5 89°; N2-Si4-O5-C6 -68°; Si4-O5-C6-P7 128°; O5-C6-P7-C8 50° | 0.00
2: C1-N2-Si4-O5 70°; N2-Si4-O5-C6 57°; Si4-O5-C6-P7 -162°; O5-C6-P7-C8 52° | 1.08
3: C1-N2-Si4-O5 79°; N2-Si4-O5-C6 -180°; Si4-O5-C6-P7 -179°; O5-C6-P7-C8 -50° | 4.72
4: C1-N2-Si4-O5 72°; N2-Si4-O5-C6 65°; Si4-O5-C6-P7 134°; O5-C6-P7-C8 170° | 8.82